Computed isomers of C12H21BrN6O3S (isolated molecules, 298.15 K, machine-learned potential, ±0.3 kcal/mol)

isomer	relative enthalpy (kcal/mol)
C[C@H]1C[C@H](C)N(C(=O)Nc2[nH]nc(N(C)C)c2Br)[C@@H]1S(N)(=O)=O	0.0
C[C@H]1C[C@@H](C)N(C(=O)Nc2[nH]nc(N(C)C)c2Br)[C@H]1S(N)(=O)=O	0.7
C[C@H]1C[C@@H](C)N(C(=O)Nc2[nH]nc(N(C)C)c2Br)[C@@H]1S(N)(=O)=O	1.9
C[C@H]1C[C@H](C)N(C(=O)Nc2[nH]nc(N(C)C)c2Br)[C@H]1S(N)(=O)=O	3.8